Geometry (computed, isolated molecules, Å, at the energy minimum):

13
C3H6F2N2
C 0.320 -0.480 0.026
C 1.165 -1.472 0.778
F 1.238 -2.627 0.065
H -1.690 2.520 -0.972
N -0.278 1.765 0.348
N 0.432 0.816 0.715
H -1.993 0.844 -0.478
H -0.716 1.199 -1.654
H 0.699 -0.396 -0.994
H -0.707 -0.848 -0.010
F 0.582 -1.769 1.964
C -1.224 1.564 -0.761
H 2.174 -1.117 0.974
SMILES: C/N=N\CC(F)F

30
C10H15N3OS
H -0.911 2.027 1.430
C -3.171 -1.030 -0.617
H -3.485 -2.790 -3.566
N -3.899 -0.714 0.420
N 1.029 0.314 0.716
C -1.970 0.238 0.992
H 1.556 1.329 -1.742
C 3.252 0.255 -0.996
H -4.753 -2.086 -1.594
C -3.019 -2.202 -2.790
H 2.891 2.365 -1.213
O 2.548 -0.913 -0.604
H 0.940 2.376 0.393
S -1.542 -0.454 -0.535
H 2.820 -0.578 1.400
H -1.506 1.135 2.820
H 1.505 -1.697 0.923
C 1.678 1.575 0.385
H 2.444 1.823 1.141
C -3.712 -1.818 -1.715
H -1.977 -1.944 -2.919
C 0.333 0.359 1.992
H 4.093 0.419 -0.310
H 3.648 0.054 -1.988
N -3.204 0.017 1.344
C 2.329 1.458 -0.984
C 2.003 -0.762 0.675
H 0.188 -0.665 2.339
C -1.030 1.025 1.847
H 0.922 0.884 2.758
SMILES: C=Cc1nnc(CCN2CCCOC2)s1

28
C10H15NO2
O -3.385 0.803 -2.047
H -0.512 0.144 0.439
H -0.116 -1.952 1.590
H 0.530 2.044 1.958
C 0.672 -1.204 1.579
C -3.570 -0.511 -1.746
O 0.603 -0.510 2.808
H 1.515 0.909 3.904
H 2.279 2.259 1.918
H -2.228 -2.202 -1.463
H 1.348 1.583 -0.339
C -2.043 0.979 -2.182
H 2.515 0.424 0.290
H 2.602 -0.009 2.845
H 1.510 -1.408 -0.967
C 1.519 0.853 0.454
H 0.597 0.552 -2.218
C 0.099 -0.410 -2.037
C -2.385 -1.164 -1.693
C 1.480 1.522 1.824
H 0.342 -1.059 -2.880
N 0.559 -1.088 -0.828
H -1.720 1.977 -2.417
C 1.617 0.473 2.912
H 1.641 -1.721 1.496
C 0.495 -0.279 0.383
C -1.376 -0.185 -1.985
H -4.588 -0.818 -1.598
SMILES: c1cc(CN[C@@H]2CCCOC2)co1

16
C6H7NOS
H -1.395 0.089 2.836
H 1.320 -0.615 -3.161
N 1.067 -0.939 -2.244
H 0.045 2.455 0.557
H 1.029 -2.499 0.027
O 1.046 1.214 -1.546
H 0.575 -1.810 -2.183
C 0.466 -1.696 0.473
H -1.365 1.935 -0.332
S -0.247 -1.895 2.006
C 0.812 0.041 -1.322
C -0.844 1.831 0.618
C -0.822 -0.282 2.003
C 0.274 -0.431 -0.021
C -0.474 0.404 0.874
H -1.488 2.199 1.414
SMILES: Cc1cscc1C(N)=O

18
C6H9NO2
C -0.184 -0.114 -0.840
C -0.931 0.991 2.561
H -0.369 1.928 2.599
H -0.408 0.237 3.153
H -1.923 1.147 2.972
H 2.622 -1.118 -2.661
H -1.753 0.988 -0.769
H 0.696 1.296 0.514
H 0.745 -0.392 1.095
H 1.436 0.874 -1.896
N -1.226 -2.535 -0.694
H 1.341 -2.201 -1.880
C -0.779 -1.470 -0.763
O -1.094 0.555 1.227
C 1.071 -0.120 -1.669
C 1.711 -1.206 -2.088
C 0.136 0.357 0.579
O -1.091 0.784 -1.440
SMILES: C=C[C@@](O)(C#N)COC

46
C15H24F2N2O2S
H 0.705 -1.693 1.783
H -4.158 -1.987 -0.509
C -1.421 0.520 1.039
C -3.631 -1.118 -0.110
N -0.619 0.397 3.227
H 1.613 -2.487 0.072
C -2.675 -0.807 -2.385
H -2.444 1.202 -0.636
C -2.337 -0.887 -0.892
C 1.763 0.878 -0.167
H -1.767 -0.706 -2.975
C -0.429 0.103 1.893
F 1.988 -1.512 -1.637
C -1.429 -2.097 -0.692
H -3.159 -1.743 -2.682
C -1.673 0.449 -0.452
H -4.371 0.149 -2.403
H -3.428 -1.306 0.943
C 4.725 1.527 0.213
H -1.147 -2.194 0.356
C 0.856 -0.624 1.612
C 3.666 1.228 1.254
H 0.174 2.273 0.165
H 4.592 0.927 -0.686
O -3.484 0.307 -2.732
H 0.989 2.444 -1.372
F 3.389 -1.590 0.003
H -0.910 1.415 -2.193
H 3.674 0.167 1.510
S -2.611 1.355 1.976
H 5.709 1.291 0.618
H 1.569 -0.282 2.365
C 2.035 -1.548 -0.276
C -1.730 1.046 3.406
H 4.705 2.581 -0.059
N 1.362 -0.461 0.267
O 2.359 1.630 0.856
C 0.584 1.711 -0.674
H -1.959 -3.008 -0.978
H 2.459 0.718 -0.993
H -4.296 -0.254 -0.163
H -2.079 1.379 4.371
H 3.859 1.796 2.162
H -0.525 -2.033 -1.295
C -0.485 0.862 -1.355
H -0.008 -0.020 -1.778
SMILES: CCO[C@@H]1CC[C@@H](C(C)(C)CO)c2scnc2CN1C(F)F